## Electron affinities of radicals (calculated, gas phase, 298.15 K, ±2 kJ/mol)

radical              anion                 electron affinity (kJ/mol)
[CH2]C(=O)OCC(=N)N   [CH2-]C(=O)OCC(=N)N   219.9
CC(=O)OCC([NH])=N    CC(=O)OCC(=N)[NH-]    227.2
[CH2]S(=O)C1CCOC1=O  [CH2-]S(=O)C1CCOC1=O  212.0
CS(=O)[C]1CCOC1=O    CS(=O)[C-]1CCOC1=O    247.7